**Computed reaction enthalpies from bond strengths (gas phase, 298.15 K, bond dissociation enthalpies in kJ/mol, from a machine-learned potential, ±2 kJ/mol)**

Nc1cccc(C2CC2)c1 + BrBr (bromine) -> NBr + Brc1cccc(C2CC2)c1: ΔH 65.0 kJ/mol
  broken: N-C in Nc1cccc(C2CC2)c1 434.5, Br-Br in BrBr (bromine) 192.5
  formed: N-Br in NBr 217.8, C-Br in Brc1cccc(C2CC2)c1 344.2

Nc1cccc(C=O)c1 + O (water) -> O=CO (formic acid) + Nc1ccccc1 (aniline): ΔH -14.7 kJ/mol
  broken: C-C in Nc1cccc(C=O)c1 416.0, O-H in O (water) 496.4
  formed: C-O in O=CO (formic acid) 456.8, C-H in Nc1ccccc1 (aniline) 470.3